Distorted molecules, calculated positions (Å), relaxed positions (Å), forces (meV/Å, ±9) and work on the way back, half of force times distance (meV). Atoms in the order of the SMILES, hydrogens last

COc1ccc([C@H]2C=C[C@H](SC)C=C2)cc1

32
positions, relaxed positions, forces, work
C 3.508 -4.020 2.240 3.392 -3.899 2.317 -5259 11053 74 977
O 2.005 -3.890 1.805 2.059 -3.840 1.852 2053 2446 -12 116
C 1.674 -2.537 1.342 1.635 -2.649 1.350 3375 -2224 1291 64
C 2.524 -1.401 1.325 2.421 -1.507 1.260 -6603 -1980 -2754 534
C 1.834 -0.322 0.617 1.872 -0.340 0.722 7315 1955 3556 308
C 0.603 -0.212 0.280 0.561 -0.293 0.276 -6216 -3616 -2403 282
C -0.103 1.013 -0.263 -0.041 0.971 -0.310 3022 -908 -1896 157
C -0.370 0.764 -1.799 -0.443 0.746 -1.741 -3958 1347 1086 164
C -1.646 1.000 -2.325 -1.679 0.931 -2.208 3470 72 8821 456
C -2.785 1.435 -1.430 -2.798 1.462 -1.375 1906 517 896 19
S -3.354 3.034 -2.023 -3.418 3.044 -2.064 -2715 -194 -617 99
C -1.984 4.070 -1.936 -1.944 4.059 -1.881 690 -2128 3046 109
C -2.353 1.520 0.058 -2.432 1.624 0.063 -12310 3385 -2910 655
C -1.259 1.381 0.572 -1.196 1.440 0.529 7068 -762 2001 157
C -0.249 -1.552 0.234 -0.214 -1.455 0.375 6714 4005 2105 460
C 0.397 -2.566 0.849 0.312 -2.618 0.904 -4735 -3735 -106 295
H 3.577 -3.143 3.113 3.557 -3.197 3.136 195 -2055 -2045 30
H 3.429 -4.792 2.733 3.540 -4.913 2.673 617 -8426 3860 428
H 4.016 -3.649 1.447 4.101 -3.690 1.513 2284 -260 -2294 27
H 3.459 -1.403 1.682 3.446 -1.504 1.598 3120 357 1028 -81
H 2.500 0.604 0.700 2.491 0.547 0.656 -1149 -839 -620 43
H 0.733 1.753 -0.225 0.744 1.736 -0.284 -872 166 96 -9
H 0.382 0.380 -2.447 0.329 0.374 -2.404 720 -65 -76 -21
H -1.818 0.822 -3.230 -1.903 0.733 -3.248 -1468 -1331 -7379 188
H -3.722 0.892 -1.502 -3.678 0.818 -1.470 168 -538 -187 21
H -2.179 5.009 -2.228 -2.199 5.044 -2.266 -932 3171 -1241 88
H -1.680 4.082 -0.898 -1.660 4.144 -0.835 258 358 384 26
H -1.209 3.638 -2.445 -1.118 3.649 -2.458 2111 -743 -1622 103
H -3.354 2.067 0.683 -3.222 1.946 0.729 3001 -1949 -1470 282
H -1.093 1.567 1.596 -0.992 1.591 1.582 317 113 1006 10
H -1.193 -1.291 0.122 -1.240 -1.437 0.031 -4466 -205 -954 163
H -0.274 -3.629 1.062 -0.282 -3.518 0.982 2275 3008 -662 184

Sum of the work: 6335 meV. Energy above the relaxed shape: 6729 meV

CC(C)/C=C/[C@@H]1C[C@H]1[SiH3]

25
positions, relaxed positions, forces, work
C 1.288 -1.724 -2.210 1.375 -1.745 -2.221 5168 -661 -2973 248
C -0.109 -1.474 -1.951 -0.064 -1.378 -1.869 2187 4543 2215 358
C -0.792 -2.679 -1.767 -0.904 -2.640 -1.675 -4980 -1167 6638 561
C -0.074 -0.595 -0.597 -0.105 -0.528 -0.635 -5031 6555 -9247 473
C -0.654 0.727 -0.634 -0.581 0.717 -0.585 3244 -4916 5905 288
C -0.684 1.572 0.703 -0.615 1.581 0.620 -3854 4 -6096 120
C 0.530 2.454 0.807 0.500 2.553 0.877 -5081 6866 4934 589
C 0.281 1.401 1.664 0.325 1.346 1.779 2016 -4408 7898 620
Si -0.277 1.493 3.578 -0.281 1.579 3.507 3031 7311 -3911 447
H 1.974 -0.764 -2.426 1.977 -0.854 -2.392 -1577 -2078 918 107
H 1.497 -2.385 -3.145 1.408 -2.362 -3.119 -756 1118 964 59
H 1.726 -2.406 -1.473 1.834 -2.311 -1.408 209 674 445 58
H -0.398 -0.838 -2.765 -0.488 -0.798 -2.693 -1087 292 -208 47
H -0.452 -3.255 -0.788 -0.520 -3.227 -0.839 -178 940 -2152 74
H -0.920 -3.310 -2.532 -0.874 -3.265 -2.567 69 -2348 -2996 1
H -1.907 -2.418 -1.412 -1.943 -2.391 -1.463 1992 -580 -868 -22
H 0.107 -0.971 0.245 0.283 -0.986 0.272 1848 -3301 6563 276
H -0.963 1.196 -1.456 -0.986 1.158 -1.492 -1259 1553 -3357 45
H -1.725 2.034 0.849 -1.602 1.948 0.878 1773 -687 268 142
H 0.257 3.529 1.433 0.248 3.528 1.268 1048 -2559 -2390 194
H 1.223 2.490 0.139 1.335 2.532 0.193 4048 76 -3989 121
H 0.987 0.587 1.701 1.058 0.564 1.617 -66 -643 -782 38
H -0.915 0.455 3.905 -0.964 0.369 4.010 -2953 -5352 1835 399
H 0.850 1.963 4.430 0.829 1.902 4.428 -152 -494 50 17
H -1.224 2.701 3.489 -1.242 2.703 3.507 342 -738 334 -1

Sum of the work: 5259 meV. Energy above the relaxed shape: 5225 meV

C[C@@H]1C=CCC[C@@H]1C1CCC1

29
positions, relaxed positions, forces, work
C 0.311 1.318 1.874 0.299 1.316 1.877 -155 50 -58 1
C -0.785 0.860 0.899 -0.791 0.834 0.916 -62 -1297 947 25
C -1.973 0.336 1.702 -1.961 0.296 1.693 2284 -3739 -2173 98
C -2.264 -0.997 1.733 -2.307 -0.993 1.732 -1851 1371 930 42
C -1.530 -2.065 1.000 -1.555 -2.071 1.006 -1069 6 -825 11
C -0.210 -1.573 0.502 -0.192 -1.582 0.534 1449 -455 1740 43
C -0.315 -0.225 -0.121 -0.304 -0.203 -0.109 -988 1432 129 11
C 0.927 0.201 -0.805 0.980 0.207 -0.796 2786 469 163 76
C 1.042 1.554 -1.607 1.009 1.520 -1.612 -1441 -1794 -339 55
C 1.928 0.814 -2.631 1.918 0.809 -2.637 -1116 231 -446 6
C 1.406 -0.514 -2.085 1.405 -0.538 -2.083 257 -1711 -169 20
H -0.143 1.976 2.616 -0.129 1.987 2.623 141 183 -52 2
H 1.127 1.831 1.367 1.085 1.859 1.353 -82 144 28 4
H 0.745 0.495 2.435 0.751 0.480 2.410 -53 -228 -71 2
H -1.143 1.717 0.370 -1.138 1.711 0.359 -61 674 -593 1
H -2.522 0.980 2.249 -2.540 1.015 2.263 -1746 2112 1683 64
H -3.204 -1.279 2.317 -3.172 -1.291 2.311 1455 183 -791 25
H -1.435 -2.919 1.640 -1.447 -2.943 1.655 225 -567 387 8
H -2.124 -2.424 0.129 -2.147 -2.407 0.148 65 272 488 6
H 0.231 -2.286 -0.177 0.239 -2.290 -0.177 151 -233 -351 1
H 0.481 -1.549 1.402 0.494 -1.530 1.384 -484 186 -994 8
H -1.118 -0.274 -0.870 -1.081 -0.267 -0.883 24 -20 -94 1
H 1.812 0.168 -0.104 1.811 0.199 -0.086 -901 38 -324 -2
H 1.376 2.423 -1.097 1.381 2.422 -1.130 324 757 298 -4
H 0.046 1.686 -2.042 0.024 1.724 -2.037 104 494 -20 8
H 1.787 1.031 -3.695 1.763 1.021 -3.692 -87 -27 267 2
H 2.938 0.960 -2.401 2.969 0.957 -2.395 1574 84 340 25
H 0.521 -0.883 -2.624 0.526 -0.880 -2.632 270 146 -125 1
H 2.143 -1.388 -2.009 2.112 -1.361 -1.995 -1009 1239 27 33

Sum of the work: 573 meV. Energy above the relaxed shape: 569 meV

Br[C@@H](CCOc1ccccc1)c1ccncc1

31
positions, relaxed positions, forces, work
Br 1.740 -3.971 -1.275 1.731 -3.946 -1.238 136 -410 -448 -14
C 0.957 -2.290 -0.740 0.942 -2.243 -0.679 3689 -119 2604 49
C 1.618 -1.976 0.728 1.479 -1.887 0.701 -7787 -187 243 530
C 0.907 -0.650 1.128 0.891 -0.583 1.202 271 4058 4187 289
O -0.543 -0.729 1.275 -0.520 -0.735 1.201 910 -2840 -2091 96
C -1.404 0.267 1.441 -1.270 0.358 1.520 21352 6824 469 1760
C -2.536 0.149 1.630 -2.652 0.169 1.487 -14980 -5880 -184 823
C -3.415 1.096 1.692 -3.500 1.219 1.794 -5336 9995 4083 1050
C -2.985 2.438 2.178 -2.984 2.469 2.134 -4270 -1613 -2669 32
C -1.627 2.542 2.031 -1.610 2.648 2.166 -5156 14351 5001 1054
C -0.812 1.690 1.855 -0.741 1.599 1.861 9296 -12602 -3562 893
C 1.237 -1.180 -1.627 1.201 -1.175 -1.700 -6398 2510 -1537 178
C -0.005 -0.355 -2.084 0.150 -0.387 -2.155 8215 384 -1834 696
C 0.324 0.685 -3.049 0.419 0.656 -3.035 7032 -6025 4008 449
N 1.611 0.875 -3.500 1.641 0.955 -3.478 454 -663 2164 4
C 2.693 0.147 -2.842 2.644 0.191 -3.035 374 8714 -10245 1171
C 2.443 -0.801 -2.081 2.481 -0.870 -2.157 3127 -7779 5024 137
H -0.054 -2.451 -0.681 -0.122 -2.445 -0.622 -2194 -450 510 88
H 2.578 -1.696 0.719 2.565 -1.789 0.661 3788 121 -244 -23
H 1.244 -2.754 1.511 1.239 -2.692 1.395 1256 1097 -1588 123
H 1.304 0.332 0.612 1.177 0.245 0.547 -1170 -2122 43 165
H 1.111 -0.262 2.279 1.247 -0.368 2.212 588 -1506 -2401 200
H -2.979 -0.715 1.306 -3.035 -0.807 1.226 -873 -2947 -253 170
H -4.532 1.113 1.717 -4.570 1.064 1.768 1086 -1327 -390 2
H -3.760 3.371 2.328 -3.647 3.288 2.372 2267 -2679 -397 231
H -1.173 3.621 2.410 -1.195 3.611 2.429 -1082 -2396 -1039 14
H 0.315 1.811 1.997 0.324 1.763 1.895 -1836 -163 -555 24
H -0.925 -0.449 -1.719 -0.863 -0.571 -1.820 -3508 -804 1480 -134
H -0.312 1.252 -3.453 -0.386 1.281 -3.399 -5104 4179 -3047 167
H 3.711 0.379 -3.506 3.631 0.443 -3.404 -2573 -745 2536 208
H 3.348 -1.494 -1.867 3.334 -1.461 -1.850 -1570 1026 134 29

Sum of the work: 10460 meV. Energy above the relaxed shape: 10217 meV